House of single atoms of S, S16, calculated

Start (Å):
S (-4.26, 0.06, 0.02); S (-2.35, 0.06, -0.05); S (-0.22, 0.01, 0.05); S (1.83, -0.05, -0.01); S (3.81, 0.06, 0.03); S (4.26, 1.44, 0.03); S (4.29, 3.41, 0.01); S (4.42, 5.57, 0.01); S (3.00, 7.08, 0.00); S (1.64, 8.46, 0.12); S (0.14, 9.87, 0.07); S (-1.25, 8.81, -0.02); S (-2.63, 7.42, -0.02); S (-4.13, 5.95, -0.02); S (-4.33, 3.96, -0.02); S (-4.32, 2.10, 0.04)

Relaxed: S4 and 4 S3
Energy released: 20.1 eV, ±2%

Relaxed positions (Å):
S -3.59 -0.51 -0.03
S -1.74 -0.06 -0.13
S 1.79 0.56 0.00
S 2.00 -1.33 -0.03
S 4.13 -1.63 0.02
S 4.85 0.13 0.07
S 3.71 3.53 0.11
S 3.95 5.43 0.11
S 2.38 6.51 -0.02
S 1.28 9.86 0.21
S 0.07 11.33 0.17
S -1.78 10.93 -0.12
S -3.30 7.64 -0.08
S -4.74 6.37 -0.06
S -4.27 4.51 -0.06
S -4.84 0.94 0.08

Heated to 2200 K, 1.5 ps at each temperature: S7 and 3 S3


Pair of linked rings of single atoms of O and Si, Si12O12

Start (Å):
O 3.06 -0.15 0.01
Si 2.45 1.49 -0.02
O 1.43 2.44 -0.00
Si 0.08 2.83 -0.01
O -1.47 2.69 0.12
Si -2.49 1.44 0.05
O -2.89 0.05 -0.01
Si -2.44 -1.36 0.02
O -1.36 -2.65 0.04
Si -0.01 -2.76 -0.02
O 1.51 -2.39 0.04
Si 2.49 -1.54 0.01
O 6.04 -0.01 0.02
Si 5.48 -0.08 1.43
O 4.44 -0.19 2.43
Si 3.01 0.06 2.89
O 1.44 0.16 2.56
Si 0.60 0.15 1.39
O 0.30 -0.04 -0.04
Si 0.50 0.02 -1.38
O 1.57 -0.05 -2.74
Si 3.06 -0.08 -2.90
O 4.42 0.01 -2.42
Si 5.52 0.00 -1.32

Relaxed: Si12O12
Energy released: 1030 kcal/mol, ±2%


Spiral of single atoms of Li, Li28

Start (Å):
Li (-1.49, -0.07, 0.04); Li (-1.19, -1.42, -0.00); Li (-0.04, -2.16, -0.04); Li (1.56, -1.91, 0.01); Li (2.45, -0.82, 0.06); Li (2.79, 0.53, -0.05); Li (2.39, 1.89, -0.00); Li (1.41, 2.90, -0.03); Li (0.16, 3.53, 0.03); Li (-1.50, 3.23, -0.11); Li (-2.65, 2.76, 0.08); Li (-3.60, 1.70, 0.07); Li (-4.11, 0.16, 0.07); Li (-4.18, -1.02, 0.04); Li (-3.71, -2.53, -0.05); Li (-2.86, -3.67, -0.00); Li (-1.58, -4.38, -0.00); Li (-0.21, -4.98, 0.07); Li (1.24, -4.91, -0.05); Li (2.70, -4.56, 0.08); Li (3.78, -3.66, 0.13); Li (4.81, -2.56, -0.04); Li (5.37, -1.15, -0.07); Li (5.50, 0.28, -0.03); Li (5.50, 1.72, 0.08); Li (4.92, 2.90, -0.00); Li (4.13, 4.12, 0.08); Li (3.07, 5.35, -0.12)

Relaxed: Li28
Energy released: 1626 kcal/mol, ±2%

Heated to 2200 K, 1.5 ps at each temperature: Li22, Li3 and 3 Li